Reaction enthalpies from bond strengths (calculated, gas phase, 298.15 K, bond dissociation enthalpies in kcal/mol, from a machine-learned potential, ±0.6 kcal/mol)

COc1ccc(CC#CC2CC2)cc1 + chloromethane, CCl -> CC#CCc1ccc(OC)cc1 + chlorocyclopropane, ClC1CC1: ΔH 0.5 kcal/mol
  broken: C-C in COc1ccc(CC#CC2CC2)cc1 133.6, C-Cl in chloromethane, CCl 83.6
  formed: C-C in CC#CCc1ccc(OC)cc1 125.0, C-Cl in chlorocyclopropane, ClC1CC1 91.7